Geometry (calculated, gas phase, Å, at the energy minimum):

N#Cc1cnc(C(=O)O)cn1, C6H3N3O2:

14
N#Cc1cnc(C(=O)O)cn1 C6H3N3O2
H -0.338 2.338 0.449
H -0.447 -2.461 -0.133
H 2.565 -0.392 -1.117
C -0.383 1.266 0.327
O 2.052 2.494 -0.533
N -3.603 -2.037 1.225
C -0.414 -1.389 -0.007
C -1.494 -0.691 0.532
N 0.689 -0.747 -0.382
N -1.490 0.635 0.704
C 0.700 0.574 -0.215
C 1.943 1.305 -0.639
C -2.677 -1.412 0.925
O 2.897 0.520 -1.138

Rotational constants (GHz): 3.981, 0.611, 0.529

N#Cc1cnc(Cc2ccccc2)cn1, C12H9N3:

24
N#Cc1cnc(Cc2ccccc2)cn1 C12H9N3
C -1.333 1.367 -1.055
H -1.375 -1.943 -0.505
C -0.635 -0.366 2.308
H -1.977 1.708 -0.255
N -0.965 2.271 -1.951
C -0.925 0.027 -1.114
C 0.244 0.496 -3.003
C 0.262 2.764 -3.930
C -0.168 1.823 -2.929
H 0.044 0.119 4.284
C -1.323 -0.955 -0.050
C 1.879 -1.479 1.927
N 0.633 3.482 -4.758
C 0.301 -0.336 3.337
N -0.135 -0.405 -2.097
H -1.617 0.063 2.460
C -0.323 -0.952 1.084
H 1.194 -1.958 -0.051
C 1.560 -0.892 3.148
H 2.288 -0.870 3.947
H 0.884 0.161 -3.808
H 2.856 -1.916 1.776
C 0.944 -1.508 0.901
H -2.311 -0.701 0.334

Rotational constants (GHz): 1.532, 0.292, 0.286

N#Cc1cnc(Cl)cn1, C5H2ClN3:

11
N#Cc1cnc(Cl)cn1 C5H2ClN3
H 2.163 -0.353 0.599
N 0.637 0.945 1.112
H -2.432 0.859 -0.249
N -0.912 -0.438 -0.770
C 0.365 -0.760 -0.522
C -1.404 0.574 -0.075
C -0.617 1.258 0.861
C 1.135 -0.077 0.412
N 1.438 -2.725 -1.834
Cl -1.309 2.570 1.727
C 0.936 -1.853 -1.262

Rotational constants (GHz): 6.052, 0.730, 0.651

N#Cc1cnc(N)cn1, C5H4N4:

13
N#Cc1cnc(N)cn1 C5H4N4
C 0.424 0.985 0.685
N -0.640 0.491 1.279
H 2.409 0.468 -1.887
H 0.915 1.825 1.162
C 0.922 0.455 -0.528
N -3.344 -1.604 1.748
N 0.330 -0.575 -1.126
C -2.404 -1.115 1.284
C -0.753 -1.068 -0.525
C -1.239 -0.547 0.665
N 2.001 1.011 -1.147
H -1.246 -1.904 -1.003
H 2.626 1.578 -0.606

Rotational constants (GHz): 5.944, 1.050, 0.893

NC(=O)c1cnc(C2CC2)cn1, C8H9N3O:

21
NC(=O)c1cnc(C2CC2)cn1 C8H9N3O
H 3.206 -1.795 1.992
C 1.319 -1.687 0.827
C -2.188 2.318 -1.052
C 0.410 -0.637 0.333
H 2.694 -3.196 -0.044
H -1.345 -1.400 1.335
N -3.467 2.202 -0.639
C -1.278 1.242 -0.540
H 2.512 -1.658 -1.025
N -1.788 0.299 0.257
O -1.775 3.205 -1.777
C 2.751 -1.318 1.138
C 2.448 -2.146 -0.065
H -3.721 1.447 -0.028
H -4.133 2.892 -0.926
N 0.911 0.312 -0.464
H 3.015 -0.286 0.969
H 0.449 2.023 -1.540
C -0.944 -0.631 0.688
H 0.856 -2.432 1.458
C 0.066 1.246 -0.895

Rotational constants (GHz): 3.105, 0.483, 0.432

NC(=O)c1cnc(Cc2ccccc2)cn1, C12H11N3O:

27
NC(=O)c1cnc(Cc2ccccc2)cn1 C12H11N3O
H 0.663 -2.579 -0.127
H 2.350 0.732 -0.659
C 1.423 0.278 -3.891
C 2.003 0.873 -2.774
C 0.275 -0.753 0.907
C 0.138 0.928 2.432
C -1.114 -0.896 0.963
H -1.614 -1.644 0.360
C 1.905 0.267 -1.529
N -3.383 1.433 3.327
N -1.877 -0.138 1.743
H 2.532 1.810 -2.875
H -3.736 0.708 2.730
O -1.529 2.519 4.067
C 0.646 -1.532 -2.505
H 0.120 -2.473 -2.403
N 0.902 0.164 1.649
H 1.503 0.749 -4.860
H 0.620 1.676 3.044
H 2.095 -1.704 0.426
C 1.108 -1.590 -0.021
H -3.992 1.989 3.896
C -2.056 1.668 3.374
C -1.243 0.780 2.478
C 0.744 -0.926 -3.754
H 0.291 -1.395 -4.616
C 1.226 -0.944 -1.384

Rotational constants (GHz): 1.333, 0.242, 0.237